# Vibrations (computed, gas phase, harmonic)

## Cc1cccc(NCC2(OC(C)C)CCCCC2)c1, C17H27NO

Vibrational wavenumbers, cm⁻¹: 23, 28, 32, 40, 67, 112, 122, 137, 151, 188, 214, 221, 228, 243, 260, 273, 282, 319, 348, 364, 417, 419, 438, 447, 466, 480, 506, 521, 522, 560, 578, 624, 672, 705, 741, 780, 782, 804, 824, 864, 868, 873, 877, 905, 929, 932, 940, 948, 957, 978, 980, 1007, 1012, 1023, 1042, 1062, 1070, 1089, 1105, 1115, 1129, 1141, 1164, 1170, 1184, 1187, 1194, 1209, 1214, 1235, 1269, 1287, 1301, 1311, 1329, 1348, 1359, 1362, 1365, 1377, 1384, 1389, 1393, 1395, 1405, 1408, 1416, 1419, 1446, 1475, 1484, 1489, 1490, 1494, 1495, 1496, 1498, 1505, 1508, 1518, 1528, 1534, 1546, 1640, 1662, 2973, 3015, 3020, 3029, 3038, 3038, 3041, 3042, 3042, 3045, 3048, 3066, 3076, 3086, 3094, 3100, 3104, 3113, 3122, 3125, 3125, 3138, 3150, 3174, 3190, 3205, 3577
Zero-point energy: 1085.3 kJ/mol
Entropy at 298.15 K (vibrations below 60 cm^-1 counted as 60): 593.1 J/(mol K)
Rotational constants (GHz): 0.727, 0.187, 0.172

## CC(=O)Oc1nc2ccc(O)cc2[nH]1, C9H8N2O3

Vibrational wavenumbers, cm⁻¹: 39, 54, 86, 134, 136, 217, 280, 298, 300, 316, 394, 404, 437, 479, 510, 550, 595, 602, 632, 657, 712, 742, 761, 800, 811, 846, 848, 945, 945, 974, 1018, 1068, 1073, 1139, 1153, 1204, 1242, 1247, 1272, 1315, 1341, 1391, 1414, 1475, 1479, 1486, 1492, 1550, 1601, 1646, 1690, 1808, 3070, 3146, 3170, 3188, 3212, 3214, 3651, 3851
Zero-point energy: 431.3 kJ/mol
Entropy at 298.15 K (vibrations below 60 cm^-1 counted as 60): 452.7 J/(mol K)
Rotational constants (GHz): 2.334, 0.343, 0.299

## C=Cc1cccc(C(=O)CBr)c1, C10H9BrO

Vibrational wavenumbers, cm⁻¹: 28, 47, 67, 116, 149, 158, 214, 271, 366, 418, 435, 462, 471, 541, 558, 634, 659, 711, 717, 768, 830, 877, 909, 918, 934, 952, 1007, 1015, 1017, 1044, 1071, 1111, 1140, 1185, 1219, 1236, 1300, 1330, 1339, 1352, 1459, 1469, 1474, 1521, 1625, 1652, 1682, 1738, 3112, 3151, 3159, 3178, 3193, 3199, 3205, 3216, 3245
Zero-point energy: 423.8 kJ/mol
Entropy at 298.15 K (vibrations below 60 cm^-1 counted as 60): 452.1 J/(mol K)
Rotational constants (GHz): 0.934, 0.464, 0.329